# Computed heats of reaction (isolated molecules, 298.15 K, from a machine-learned potential, ±0.8 kcal/mol)

reaction	type	heat of reaction (kcal/mol)
CC(C)(C)CC(=O)O + (2-hydroxyethyl)benzene (OCCc1ccccc1) -> CC(C)(C)CC(=O)OCCc1ccccc1 + water (O)	reverse of the hydrolysis of the C(=O)-O bond	-4.6
CC(C)(C)CC(=O)OCCc1ccc([N+](=O)[O-])cc1 + water (O) -> CC(C)(C)CC(=O)OCCc1ccccc1 + nitric acid (O[N+](=O)[O-])	reverse of the nitration of the aromatic ring with nitric acid	30.2
NC(=O)CC(Cl)CCC(F)(F)F -> NC(=O)CC=CCC(F)(F)F + hydrogen chloride (Cl)	reverse of the addition of hydrogen chloride to the C=C bond	15.7
NC(=O)C(Cl)C=CCC(F)(F)F + hydrogen chloride (Cl) -> NC(=O)CC=CCC(F)(F)F + chlorine (ClCl)	reverse of the chlorination of a saturated carbon	27.0
N#Cc1nc(-c2ccccc2)oc1Cl + hydrogen chloride (Cl) -> N#Cc1coc(-c2ccccc2)n1 + chlorine (ClCl)	reverse of the chlorination of the aromatic ring	24.6
N#Cc1coc(-c2cccc([N+](=O)[O-])c2)n1 + water (O) -> N#Cc1coc(-c2ccccc2)n1 + nitric acid (O[N+](=O)[O-])	reverse of the nitration of the aromatic ring with nitric acid	28.9
methanol (CO) + CS(=O)(=O)C(O)C(=O)OCC(=O)O -> COC(=O)COC(=O)C(O)S(C)(=O)=O + water (O)	reverse of the hydrolysis of the C(=O)-O bond	-5.4
COC(=O)CO + CS(=O)(=O)C(O)C(=O)O -> COC(=O)COC(=O)C(O)S(C)(=O)=O + water (O)	reverse of the hydrolysis of the C(=O)-O bond	-1.2